Molecules in contact (calculated, isolated molecules, best geometry found, against the relaxed molecules far apart, machine-learned potential, ±0.4 kJ/mol)

{"pair": "N[C@@H](CF)CBr with O (water)", "binding_energy_kj_per_mol": 32, "closest_contact": "N···H 1.97 Å"}
{"pair": "CC(C)=S with NC=O (formamide)", "binding_energy_kj_per_mol": 28, "closest_contact": "H···O 2.48 Å"}
{"pair": "O=c1cccc[nH]1 (2-pyridone) with c1ccc2ccccc2c1 (naphthalene)", "binding_energy_kj_per_mol": 30, "closest_contact": "H···C 2.93 Å"}
{"pair": "C=C/C=C/C=O with c1ccoc1 (furan)", "binding_energy_kj_per_mol": 17, "closest_contact": "C···C 3.25 Å"}
{"pair": "C=C[C@@H](F)Cl with S (hydrogen sulfide)", "binding_energy_kj_per_mol": 13, "closest_contact": "H···H 2.75 Å"}
{"pair": "OB(O)[C@@H]1CS1 with Fc1ccccc1 (fluorobenzene)", "binding_energy_kj_per_mol": 16, "closest_contact": "H···C 2.52 Å"}
{"pair": "CC#C/C=N/N with CCO (ethanol)", "binding_energy_kj_per_mol": 27, "closest_contact": "N···H 2.04 Å"}
{"pair": "C=C(C)/C=C/C with C#C (acetylene)", "binding_energy_kj_per_mol": 10, "closest_contact": "C···H 2.66 Å"}
{"pair": "C=C(C)CBS with F (hydrogen fluoride)", "binding_energy_kj_per_mol": 30, "closest_contact": "C···H 2.17 Å"}
{"pair": "COC (dimethyl ether) with c1ccc2[nH]ccc2c1 (indole)", "binding_energy_kj_per_mol": 30, "closest_contact": "O···H 1.93 Å"}
{"pair": "CC[C@@H](O)S with Clc1ccccc1 (chlorobenzene)", "binding_energy_kj_per_mol": 17, "closest_contact": "H···C 2.75 Å"}
{"pair": "S=C[C@@H]1CO1 with COC=O (methyl formate)", "binding_energy_kj_per_mol": 21, "closest_contact": "O···H 2.42 Å"}